Enthalpies of isomers, computed (gas phase, 298.15 K)

**C5H8ClNO2 (±1.7 kJ/mol)**

isomer: relative enthalpy (kJ/mol)
NC[C@H]1C[C@H](Cl)C(=O)O1: 0
O=C(O)CC/N=C/CCl: 16

**C15H18N4O2S2 (±1.4 kJ/mol)**

O=S(=O)(Nc1ccc2cnncc2c1)[C@]12CNCC[C@H]1CCS2: 0
O=S(=O)(Nc1ccc2cnncc2c1)[C@]12CNCC[C@@H]1CCS2: 10

**C6H10N2O3 (±2 kJ/mol)**

CC(=O)OC/N=C/CC(N)=O: 0
CC(=O)O[C@](N)(C#N)CCO: 45
COC(=O)C[C@](O)(C#N)CN: 54
CC(=O)NC/C(=N\O)C(C)=O: 139
O=CN1CCC([N+](=O)[O-])CC1: 260
O=CC1CCN([N+](=O)[O-])CC1: 368

**C6H9FO2 (±1.7 kJ/mol)**

O=C1CC[C@H](F)C[C@H]1O: 0
C/C(O)=C/C(=O)CCF: 19
CC(=O)C[C@H]1O[C@@H]1CF: 142

**C12H21N (±1 kJ/mol)**

C1C[C@H]2CC[C@H]3CC[C@H]3C[C@H]2CN1: 0
C1C[C@H]2CC[C@H]3CC[C@H]3C[C@@H]2CN1: 1
C1C[C@H]2CC[C@@H]3CC[C@H]3C[C@H]2CN1: 7
C1C[C@H]2CC[C@H]3CC[C@@H]3C[C@H]2CN1: 9

**C6H9BrO3 (±1.9 kJ/mol)**

O=C(O)[C@H]1CCC[C@H](Br)O1: 0
CC(=O)CCC(=O)OCBr: 21
COC(=O)[C@H]1COC[C@@H]1Br: 74
COC[C@H]1C(=O)OC[C@@H]1Br: 75
C=C[C@H](CO)OC(=O)CBr: 112

**C5H10N2O3S (±0.9 kJ/mol)**

NS(=O)(=O)C1(/C=N/O)CCC1: 0
NS(=O)(=O)C1(/C=N\O)CCC1: 11

**C7H11FN2O3S2 (±3 kJ/mol)**

COC(=O)[C@H]1[C@H](S)[C@@H](F)SCN1C(N)=O: 0
Cc1sc(OC[C@H](N)S(C)(=O)=O)nc1F: 134